# Reaction enthalpies from bond strengths (calculated, isolated molecules, 298.15 K, bond dissociation enthalpies in kJ/mol, machine-learned potential, ±1.8 kJ/mol)

O=C(Br)CCCO + [H][H] (hydrogen) -> CCO (ethanol) + CC(=O)Br
Broken: C-C in O=C(Br)CCCO 363.1, H-H in [H][H] (hydrogen) 435.4
Formed: C-H in CCO (ethanol) 426.3, C-H in CC(=O)Br 409.6
ΔH = 798.5 - 835.9 = -37.4 kJ/mol

O=C(Br)CCF + N (ammonia) -> NCF + CC(=O)Br
Broken: C-C in O=C(Br)CCF 360.6, N-H in N (ammonia) 448.6
Formed: C-N in NCF 401.0, C-H in CC(=O)Br 409.6
ΔH = 809.2 - 810.6 = -1.4 kJ/mol